Geometry, calculated (isolated molecules, Å, at the energy minimum)

CSc1cccnc1O, C6H7NOS:

16
CSc1cccnc1O
C -2.0341 -1.4397 1.1974
S -1.2358 0.0729 1.7762
C -0.1214 0.3999 0.4534
C -0.1727 1.6090 -0.2251
C 0.7606 1.8924 -1.2200
C 1.7131 0.9345 -1.5115
N 1.7835 -0.2434 -0.8773
C 0.9022 -0.4878 0.0750
O 1.0041 -1.6732 0.7083
H -2.7730 -1.6946 1.9535
H -2.5356 -1.2659 0.2491
H -1.3111 -2.2438 1.1082
H -0.9459 2.3192 0.0324
H 0.7387 2.8279 -1.7577
H 2.4566 1.1010 -2.2789
H 1.7708 -2.1084 0.3171

Rotational constants (GHz): 2.604, 1.140, 0.859

CP(C)[C@@](N)(O)CC#N, C5H11N2OP:

20
CP(C)[C@@](N)(O)CC#N
C 1.2145 -1.1356 -1.7069
P 0.7476 -1.1493 0.0640
C -0.8489 -2.0432 -0.0628
C 0.0917 0.6150 0.2019
N 1.2419 1.4879 0.1568
O -0.7864 0.9929 -0.8378
C -0.7545 0.7178 1.4854
C -1.0267 2.1155 1.8128
N -1.1745 3.2372 2.0512
H 0.3729 -0.8616 -2.3439
H 2.0368 -0.4403 -1.8639
H 1.5524 -2.1335 -1.9831
H -1.5349 -1.5279 -0.7354
H -0.6494 -3.0414 -0.4515
H -1.3089 -2.1581 0.9172
H 1.9843 1.1580 0.7595
H 0.9907 2.4305 0.4375
H -0.2283 1.2819 -1.5661
H -1.6982 0.1936 1.3451
H -0.2222 0.2608 2.3200

Rotational constants (GHz): 2.640, 0.877, 0.793